**Computed proton affinities (gas phase, 298.15 K, from a machine-learned potential, ±0.5 kcal/mol)**

CN(C)c1cnc(S)cn1:

| ion formed | atom | proton affinity (kcal/mol) |
| --- | --- | --- |
| CN(C)c1cnc(S)c[nH+]1 | N | 221.6 |
| CN(C)c1c[nH+]c(S)cn1 | N | 221.5 |
| C[NH+](C)c1cnc(S)cn1 | N | 217.8 |
| CN(C)c1cnc([SH2+])cn1 | S | 195.7 |

CN(C)c1cnc([N+](=O)[O-])cn1:

| ion formed | atom | proton affinity (kcal/mol) |
| --- | --- | --- |
| CN(C)c1c[nH+]c([N+](=O)[O-])cn1 | N | 211.5 |
| CN(C)c1cnc([N+](=O)[O-])c[nH+]1 | N | 210.6 |
| C[NH+](C)c1cnc([N+](=O)[O-])cn1 | N | 203.5 |

COC(=O)c1cnc(-c2ccccc2)cn1:

| ion formed | atom | proton affinity (kcal/mol) |
| --- | --- | --- |
| COC(=O)c1cnc(-c2ccccc2)c[nH+]1 | N | 220.1 |
| COC(=O)c1c[nH+]c(-c2ccccc2)cn1 | N | 217.1 |
| COC(=[OH+])c1cnc(-c2ccccc2)cn1 | O | 210.6 |
| C[OH+]C(=O)c1cnc(-c2ccccc2)cn1 | O | 192.6 |

COC(=O)c1cnc(Br)cn1:

| ion formed | atom | proton affinity (kcal/mol) |
| --- | --- | --- |
| COC(=O)c1cnc(Br)c[nH+]1 | N | 210.0 |
| COC(=O)c1c[nH+]c(Br)cn1 | N | 204.8 |
| COC(=[OH+])c1cnc(Br)cn1 | O | 202.8 |
| C[OH+]C(=O)c1cnc(Br)cn1 | O | 184.6 |

COC(=O)c1cnc(C#N)cn1:

| ion formed | atom | proton affinity (kcal/mol) |
| --- | --- | --- |
| COC(=O)c1cnc(C#N)c[nH+]1 | N | 202.5 |
| COC(=O)c1c[nH+]c(C#N)cn1 | N | 196.7 |
| COC(=[OH+])c1cnc(C#N)cn1 | O | 196.1 |
| COC(=O)c1cnc(C#[NH+])cn1 | N | 184.4 |
| C[OH+]C(=O)c1cnc(C#N)cn1 | O | 177.9 |

COC(=O)c1cnc(C(C)=O)cn1:

| ion formed | atom | proton affinity (kcal/mol) |
| --- | --- | --- |
| COC(=O)c1cnc(C(C)=O)c[nH+]1 | N | 213.0 |
| COC(=O)c1c[nH+]c(C(C)=O)cn1 | N | 210.9 |
| COC(=[OH+])c1cnc(C(C)=O)cn1 | O | 203.0 |
| COC(=O)c1cnc(C(C)=[OH+])cn1 | O | 201.0 |
| C[OH+]C(=O)c1cnc(C(C)=O)cn1 | O | 185.7 |

COC(=O)c1cnc(C(C)C)cn1:

| ion formed | atom | proton affinity (kcal/mol) |
| --- | --- | --- |
| COC(=O)c1cnc(C(C)C)c[nH+]1 | N | 219.0 |
| COC(=O)c1c[nH+]c(C(C)C)cn1 | N | 215.8 |
| COC(=[OH+])c1cnc(C(C)C)cn1 | O | 209.0 |
| C[OH+]C(=O)c1cnc(C(C)C)cn1 | O | 191.3 |

COC(=O)c1cnc(C(F)(F)F)cn1:

| ion formed | atom | proton affinity (kcal/mol) |
| --- | --- | --- |
| COC(=O)c1cnc(C(F)(F)F)c[nH+]1 | N | 206.7 |
| COC(=O)c1c[nH+]c(C(F)(F)F)cn1 | N | 200.8 |
| COC(=[OH+])c1cnc(C(F)(F)F)cn1 | O | 198.9 |
| C[OH+]C(=O)c1cnc(C(F)(F)F)cn1 | O | 181.1 |

COC(=O)c1cnc(C2CC2)cn1:

| ion formed | atom | proton affinity (kcal/mol) |
| --- | --- | --- |
| COC(=O)c1cnc(C2CC2)c[nH+]1 | N | 220.2 |
| COC(=O)c1c[nH+]c(C2CC2)cn1 | N | 214.6 |
| COC(=[OH+])c1cnc(C2CC2)cn1 | O | 210.9 |
| C[OH+]C(=O)c1cnc(C2CC2)cn1 | O | 192.9 |

COC(=O)c1cnc(C=O)cn1:

| ion formed | atom | proton affinity (kcal/mol) |
| --- | --- | --- |
| COC(=O)c1cnc(C=O)c[nH+]1 | N | 209.7 |
| COC(=O)c1c[nH+]c(C=O)cn1 | N | 206.4 |
| COC(=[OH+])c1cnc(C=O)cn1 | O | 200.7 |
| COC(=O)c1cnc(C=[OH+])cn1 | O | 192.7 |
| C[OH+]C(=O)c1cnc(C=O)cn1 | O | 183.1 |

COC(=O)c1cnc(CO)cn1:

| ion formed | atom | proton affinity (kcal/mol) |
| --- | --- | --- |
| COC(=O)c1cnc(CO)c[nH+]1 | N | 218.3 |
| COC(=O)c1c[nH+]c(CO)cn1 | N | 216.3 |
| COC(=[OH+])c1cnc(CO)cn1 | O | 207.7 |
| C[OH+]C(=O)c1cnc(CO)cn1 | O | 190.4 |